Relaxed molecules, calculated positions (Å). Atoms in the order of the SMILES, hydrogens last

CO/C(COC(F)(F)F)=N/CCC#N:

Bonds of each atom but hydrogen, with their lengths:
C1: O2 1.42, H15 1.08, H16 1.09, H17 1.09
O2: C1 1.42, C3 1.34
C3: O2 1.34, C4 1.51, N10 1.27
C4: C3 1.51, O5 1.44, H18 1.09, H19 1.09
O5: C4 1.44, C6 1.34
C6: O5 1.34, F7 1.34, F8 1.34, F9 1.32
F7: C6 1.34
F8: C6 1.34
F9: C6 1.32
N10: C3 1.27, C11 1.44
C11: N10 1.44, C12 1.53, H20 1.10, H21 1.09
C12: C11 1.53, C13 1.47, H22 1.09, H23 1.09
C13: C12 1.47, N14 1.15
N14: C13 1.15

Angles: C1–O2–C3 116°, O2–C3–C4 111°, O2–C3–N10 121°, C4–C3–N10 128°, C3–C4–O5 107°, C4–O5–C6 115°, O5–C6–F7 112°, O5–C6–F8 113°, O5–C6–F9 108°, F7–C6–F8 107°, F7–C6–F9 109°, F8–C6–F9 109°, C3–N10–C11 120°, N10–C11–C12 109°, C11–C12–C13 110°, C12–C13–N14 176°

C3=N10 E: O2 and C11 on opposite sides

23
CO/C(COC(F)(F)F)=N/CCC#N
C -0.09 3.06 -0.92
O -0.61 2.17 0.06
C -0.28 0.88 -0.09
C -0.87 0.05 1.02
O -1.88 -0.79 0.43
C -2.43 -1.67 1.27
F -3.01 -1.08 2.32
F -1.54 -2.54 1.76
F -3.35 -2.34 0.60
N 0.44 0.49 -1.06
C 0.82 -0.90 -1.15
C 2.32 -1.03 -0.88
C 2.62 -0.67 0.51
N 2.77 -0.38 1.61
H -0.46 4.04 -0.64
H 1.00 3.03 -0.92
H -0.45 2.78 -1.91
H -1.33 0.71 1.76
H -0.10 -0.56 1.50
H 0.27 -1.57 -0.48
H 0.63 -1.24 -2.17
H 2.66 -2.05 -1.06
H 2.88 -0.37 -1.54

O=C1N[C@@H](B(O)O)[C@H]1C1CC1:

Bonds of each atom but hydrogen, with their lengths:
O1: C2 1.20
C2: O1 1.20, N3 1.38, C8 1.54
N3: C2 1.38, C4 1.48, H12 1.01
C4: N3 1.48, B5 1.58, C8 1.58, H13 1.09
B5: C4 1.58, O6 1.36, O7 1.35
O6: B5 1.36, H14 0.96
O7: B5 1.35, H15 0.96
C8: C2 1.54, C4 1.58, C9 1.50, H16 1.09
C9: C8 1.50, C10 1.51, C11 1.51, H17 1.08
C10: C9 1.51, C11 1.50, H18 1.07, H19 1.07
C11: C9 1.51, C10 1.50, H20 1.08, H21 1.08

Angles: O1–C2–N3 132°, O1–C2–C8 136°, N3–C2–C8 92°, C2–N3–C4 95°, N3–C4–B5 115°, N3–C4–C8 87°, B5–C4–C8 116°, C4–B5–O6 123°, C4–B5–O7 120°, O6–B5–O7 117°, C2–C8–C4 86°, C2–C8–C9 117°, C4–C8–C9 118°, C8–C9–C10 119°, C8–C9–C11 119°, C10–C9–C11 60°, C9–C10–C11 60°, C9–C11–C10 60°

C4 [C@@H]: H13, B5, C8 clockwise seen from N3

21
O=C1N[C@@H](B(O)O)[C@H]1C1CC1
O 1.24 -2.71 0.84
C 0.37 -1.89 0.71
N -0.74 -1.59 1.47
C -1.29 -0.59 0.52
B -1.50 0.86 1.12
O -2.13 1.86 0.45
O -1.02 1.16 2.35
C 0.03 -0.80 -0.32
C 0.98 0.35 -0.43
C 0.92 1.24 -1.65
C 2.07 0.29 -1.47
H -1.23 -2.19 2.12
H -2.16 -0.97 -0.02
H -2.43 1.59 -0.42
H -0.58 0.40 2.74
H -0.16 -1.24 -1.30
H 1.23 0.83 0.50
H 0.19 1.00 -2.40
H 1.10 2.29 -1.51
H 3.03 0.70 -1.20
H 2.11 -0.59 -2.09

C=C[C@H]1C=C[C@@H](N)C=C1:

Bonds of each atom but hydrogen, with their lengths:
C1: C2 1.33, H10 1.09, H11 1.08
C2: C1 1.33, C3 1.51, H12 1.08
C3: C2 1.51, C4 1.50, C9 1.50, H13 1.10
C4: C3 1.50, C5 1.33, H14 1.09
C5: C4 1.33, C6 1.50, H15 1.09
C6: C5 1.50, N7 1.48, C8 1.50, H16 1.09
N7: C6 1.48, H17 1.01, H18 1.01
C8: C6 1.50, C9 1.33, H19 1.09
C9: C3 1.50, C8 1.33, H20 1.08

Angles: C1–C2–C3 124°, C2–C3–C4 110°, C2–C3–C9 110°, C4–C3–C9 112°, C3–C4–C5 124°, C4–C5–C6 124°, C5–C6–N7 108°, C5–C6–C8 112°, N7–C6–C8 114°, C6–C8–C9 124°, C3–C9–C8 124°

C6 [C@@H]: H16, N7, C8 clockwise seen from C5

20
C=C[C@H]1C=C[C@@H](N)C=C1
C -1.38 2.10 2.20
C -0.56 1.43 1.39
C -0.99 0.31 0.48
C -0.73 0.68 -0.95
C 0.06 -0.01 -1.77
C 0.80 -1.25 -1.37
N 2.24 -1.04 -1.63
C 0.50 -1.65 0.04
C -0.29 -0.96 0.86
H -2.44 1.87 2.25
H -1.02 2.90 2.83
H 0.49 1.69 1.36
H -2.07 0.17 0.62
H -1.22 1.58 -1.31
H 0.22 0.33 -2.79
H 0.50 -2.06 -2.04
H 2.59 -0.35 -0.98
H 2.75 -1.89 -1.46
H 0.98 -2.56 0.40
H -0.43 -1.30 1.88

O=C(CS)O/N=C/B(O)O:

Bonds of each atom but hydrogen, with their lengths:
O1: C2 1.19
C2: O1 1.19, C3 1.51, O5 1.37
C3: C2 1.51, S4 1.81, H11 1.09, H12 1.08
S4: C3 1.81, H13 1.34
O5: C2 1.37, N6 1.41
N6: O5 1.41, C7 1.28
C7: N6 1.28, B8 1.57, H14 1.09
B8: C7 1.57, O9 1.35, O10 1.36
O9: B8 1.35, H15 0.96
O10: B8 1.36, H16 0.95

Angles: O1–C2–C3 125°, O1–C2–O5 125°, C3–C2–O5 110°, C2–C3–S4 110°, C2–O5–N6 112°, O5–N6–C7 110°, N6–C7–B8 115°, C7–B8–O9 121°, C7–B8–O10 118°, O9–B8–O10 121°

N6=C7 E: O5 and B8 on opposite sides

16
O=C(CS)O/N=C/B(O)O
O -2.04 0.95 0.42
C -1.08 1.40 -0.13
C -0.91 2.84 -0.54
S -0.27 3.80 0.86
O 0.04 0.69 -0.47
N -0.03 -0.65 -0.04
C 1.05 -1.27 -0.34
B 1.08 -2.78 0.10
O 0.02 -3.34 0.72
O 2.20 -3.50 -0.17
H -0.17 2.93 -1.33
H -1.86 3.23 -0.87
H -1.32 3.57 1.66
H 1.86 -0.76 -0.86
H -0.69 -2.71 0.84
H 2.13 -4.40 0.14

N#CC[C@@H](C=O)/C=C/c1ccc(Cl)cc1:

Bonds of each atom but hydrogen, with their lengths:
N1: C2 1.16
C2: N1 1.16, C3 1.46
C3: C2 1.46, C4 1.53, H16 1.10, H17 1.09
C4: C3 1.53, C5 1.52, C7 1.50, H18 1.09
C5: C4 1.52, O6 1.20, H19 1.11
O6: C5 1.20
C7: C4 1.50, C8 1.33, H20 1.09
C8: C7 1.33, C9 1.47, H21 1.09
C9: C8 1.47, C10 1.40, C15 1.39
C10: C9 1.40, C11 1.39, H22 1.08
C11: C10 1.39, C12 1.39, H23 1.08
C12: C11 1.39, Cl13 1.73, C14 1.38
Cl13: C12 1.73
C14: C12 1.38, C15 1.39, H24 1.08
C15: C9 1.39, C14 1.39, H25 1.09

Angles: N1–C2–C3 178°, C2–C3–C4 111°, C3–C4–C5 110°, C3–C4–C7 113°, C5–C4–C7 109°, C4–C5–O6 124°, C4–C7–C8 124°, C7–C8–C9 126°, C8–C9–C10 119°, C8–C9–C15 123°, C10–C9–C15 119°, C9–C10–C11 121°, C10–C11–C12 119°, C11–C12–Cl13 120°, C11–C12–C14 121°, Cl13–C12–C14 119°, C12–C14–C15 119°, C9–C15–C14 121°

C4 [C@@H]: H18, C5, C7 clockwise seen from C3
C7=C8 E: C4 and C9 on opposite sides

25
N#CC[C@@H](C=O)/C=C/c1ccc(Cl)cc1
N -1.46 2.08 3.14
C -2.08 1.91 2.18
C -2.86 1.65 0.97
C -2.49 0.30 0.36
C -3.42 -0.02 -0.80
O -4.23 0.75 -1.24
C -1.07 0.26 -0.13
C -0.16 -0.61 0.31
C 1.24 -0.69 -0.13
C 2.16 -1.37 0.67
C 3.50 -1.44 0.32
C 3.92 -0.84 -0.86
Cl 5.59 -0.92 -1.31
C 3.03 -0.17 -1.68
C 1.69 -0.10 -1.31
H -2.68 2.45 0.24
H -3.92 1.68 1.21
H -2.62 -0.49 1.10
H -3.28 -1.03 -1.23
H -0.81 1.00 -0.88
H -0.44 -1.30 1.10
H 1.83 -1.83 1.59
H 4.21 -1.96 0.94
H 3.37 0.28 -2.60
H 0.99 0.41 -1.97

C=C(C)C/N=C(\COC(C)=O)OC:

Bonds of each atom but hydrogen, with their lengths:
C1: C2 1.33, H14 1.08, H15 1.08
C2: C1 1.33, C3 1.50, C4 1.51
C3: C2 1.50, H16 1.09, H17 1.09, H18 1.09
C4: C2 1.51, N5 1.45, H19 1.09, H20 1.09
N5: C4 1.45, C6 1.26
C6: N5 1.26, C7 1.51, O12 1.35
C7: C6 1.51, O8 1.44, H21 1.08, H22 1.08
O8: C7 1.44, C9 1.34
C9: O8 1.34, C10 1.50, O11 1.21
C10: C9 1.50, H23 1.09, H24 1.08, H25 1.08
O11: C9 1.21
O12: C6 1.35, C13 1.42
C13: O12 1.42, H26 1.09, H27 1.09, H28 1.09

Angles: C1–C2–C3 123°, C1–C2–C4 123°, C3–C2–C4 114°, C2–C4–N5 114°, C4–N5–C6 120°, N5–C6–C7 129°, N5–C6–O12 121°, C7–C6–O12 110°, C6–C7–O8 109°, C7–O8–C9 117°, O8–C9–C10 111°, O8–C9–O11 124°, C10–C9–O11 125°, C6–O12–C13 115°

N5=C6 E: C4 and O12 on opposite sides

28
C=C(C)C/N=C(\COC(C)=O)OC
C 0.26 -1.38 1.43
C 1.30 -0.70 0.95
C 2.62 -1.34 0.64
C 1.25 0.78 0.65
N -0.01 1.40 1.00
C -0.87 1.62 0.11
C -0.82 1.29 -1.36
O -1.14 -0.10 -1.54
C -0.17 -0.90 -2.01
C -0.63 -2.33 -2.05
O 0.92 -0.51 -2.35
O -2.06 2.19 0.41
C -2.24 2.52 1.78
H -0.68 -0.90 1.64
H 0.34 -2.44 1.63
H 3.42 -0.86 1.20
H 2.85 -1.23 -0.42
H 2.61 -2.40 0.88
H 1.53 0.91 -0.40
H 2.03 1.26 1.24
H 0.15 1.49 -1.79
H -1.59 1.85 -1.88
H -0.52 -2.74 -1.05
H -1.67 -2.39 -2.34
H 0.00 -2.89 -2.73
H -3.23 2.97 1.84
H -1.48 3.22 2.12
H -2.19 1.63 2.40